**Geometry (calculated, gas phase, Å, at the energy minimum)**

15
C5H7ClOS
C -0.430 1.735 -0.581
H 1.099 1.820 1.059
Cl 2.594 -0.728 0.579
C -0.632 0.706 0.183
H -0.820 2.489 -1.237
H -1.613 -2.687 0.820
C -1.036 -1.876 0.383
H 2.686 1.168 -0.790
S -1.787 -0.349 0.969
O -3.089 -0.208 0.294
H 1.498 -0.016 -1.380
C 0.769 1.251 0.194
H -1.111 -1.897 -0.702
C 1.871 0.509 -0.504
H 0.001 -1.916 0.714

Structure: C[S@](=O)C1=C[C@@H]1CCl

22
C8H11NOSi
H 0.409 -0.264 -4.608
H 0.552 1.147 4.775
H 1.089 2.023 -0.274
C -0.532 -0.919 0.204
C -0.555 0.052 -4.210
H -1.340 -0.394 -4.810
O -1.239 -1.503 -2.527
H 1.807 -0.870 4.499
C 0.682 1.166 0.248
C 0.832 1.057 1.620
H -0.574 -0.990 4.726
H 0.308 1.209 -2.210
H -0.795 -1.866 2.089
Si 0.536 -0.197 4.162
C -0.368 -1.008 1.583
C -0.691 -0.453 -2.793
N -0.115 0.369 -1.857
C -0.000 0.180 -0.471
H -1.062 -1.679 -0.343
H -0.615 1.137 -4.272
H 1.359 1.842 2.148
C 0.312 -0.037 2.323

Structure: CC(=O)Nc1ccc([SiH3])cc1